Enthalpies of homolysis (computed, isolated molecules, 298.15 K, ±0.5 kcal/mol)

CSc1cncc(C=O)c1:

bond: radicals formed, enthalpy of homolysis (kcal/mol)
C-S: [CH3] (methyl radical) + O=Cc1cncc([S])c1, 69.6
C-S: C[S] + O=Cc1c[c]cnc1, 87.2
C-H: CSc1cncc([C]=O)c1 + [H] (hydrogen atom), 91.4
C-H: [CH2]Sc1cncc(C=O)c1 + [H] (hydrogen atom), 94.9
C-C: CSc1c[c]cnc1 + [CH]=O (formyl radical), 99.0
C-H: CSc1[c]ncc(C=O)c1 + [H] (hydrogen atom), 107.1
C-H: CSc1cn[c]c(C=O)c1 + [H] (hydrogen atom), 108.4
C-H: CSc1[c]c(C=O)cnc1 + [H] (hydrogen atom), 114.0

CSc1cncc(CN)c1:

C-S: [CH3] (methyl radical) + NCc1cncc([S])c1, 67.8
C-N: [CH2]c1cncc(SC)c1 + [NH2] (amino radical), 74.0
C-H: CSc1cncc([CH]N)c1 + [H] (hydrogen atom), 80.8
C-S: C[S] + NCc1c[c]cnc1, 86.4
C-H: [CH2]Sc1cncc(CN)c1 + [H] (hydrogen atom), 94.2
C-C: CSc1c[c]cnc1 + [CH2]N, 96.1
N-H: CSc1cncc(C[NH])c1 + [H] (hydrogen atom), 100.1
C-H: CSc1[c]ncc(CN)c1 + [H] (hydrogen atom), 107.0
C-H: CSc1cn[c]c(CN)c1 + [H] (hydrogen atom), 107.6
C-H: CSc1[c]c(CN)cnc1 + [H] (hydrogen atom), 112.5

CSc1cncc(Cc2ccccc2)c1:

C-S: [CH3] (methyl radical) + [S]c1cncc(Cc2ccccc2)c1, 67.8
C-H: CSc1cncc([CH]c2ccccc2)c1 + [H] (hydrogen atom), 83.1
C-S: C[S] + [c]1cncc(Cc2ccccc2)c1, 86.6
C-C: [CH2]c1cncc(SC)c1 + [c]1ccccc1 (phenyl radical), 91.4
C-C: CSc1c[c]cnc1 + [CH2]c1ccccc1 (benzyl radical), 91.6
C-H: [CH2]Sc1cncc(Cc2ccccc2)c1 + [H] (hydrogen atom), 94.0
C-H: CSc1[c]ncc(Cc2ccccc2)c1 + [H] (hydrogen atom), 106.6
C-H: CSc1cn[c]c(Cc2ccccc2)c1 + [H] (hydrogen atom), 107.9
C-H: CSc1[c]c(Cc2ccccc2)cnc1 + [H] (hydrogen atom), 111.9
C-H: CSc1cncc(Cc2c[c]ccc2)c1 + [H] (hydrogen atom), 112.6
C-H: CSc1cncc(Cc2[c]cccc2)c1 + [H] (hydrogen atom), 112.6
C-H: CSc1cncc(Cc2cc[c]cc2)c1 + [H] (hydrogen atom), 112.9